Relaxed molecules, calculated positions (Å). Atoms in no particular order

atom  x (Å)   y (Å)   z (Å)
C1    0.091   -2.223  -2.433
C2    2.687   1.465   -0.781
C3    -0.067  0.218   -2.684
O4    3.240   3.322   0.962
H5    -2.127  0.739   -1.003
H6    -0.084  -3.157  -1.917
H7    0.357   -2.495  0.300
C8    -0.265  -1.049  -1.899
H9    0.805   2.306   2.212
N10   -2.475  -0.608  3.327
H11   1.983   1.003   1.878
C12   -1.787  0.053   -0.239
C13   -0.833  -0.921  -0.542
H14   -1.904  -0.973  4.070
H15   0.459   1.107   0.928
H16   -1.014  0.701   -2.914
C17   1.238   1.666   1.446
S18   2.058   2.752   0.268
H19   -3.071  0.922   1.241
C20   -1.905  -0.685  2.061
H21   -0.588  -2.309  2.556
O22   0.668   1.192   -1.941
C23   -0.936  -1.650  1.771
C24   1.962   0.863   -1.723
H25   2.378   0.090   -2.361
H26   0.446   0.002   -3.624
H27   -2.865  0.289   3.562
H28   3.734   1.244   -0.637
C29   -0.413  -1.760  0.493
C30   -2.323  0.166   1.036
H31   0.548   -2.272  -3.412

Bonds of each atom but hydrogen, with their lengths:
C1: H6 1.081, C8 1.338, H31 1.082
C2: S18 1.776, C24 1.332, H28 1.080
C3: C8 1.504, H16 1.088, O22 1.429, H26 1.092
O4: S18 1.484
C8: C1 1.338, C3 1.504, C13 1.477
N10: H14 1.006, C20 1.391, H27 1.006
C12: H5 1.082, C13 1.397, C30 1.388
C13: C8 1.477, C12 1.397, C29 1.397
C17: H9 1.088, H11 1.087, H15 1.090, S18 1.800
S18: C2 1.776, O4 1.484, C17 1.800
C20: N10 1.391, C23 1.398, C30 1.396
O22: C3 1.429, C24 1.353
C23: C20 1.398, H21 1.082, C29 1.385
C24: C2 1.332, O22 1.353, H25 1.085
C29: H7 1.082, C13 1.397, C23 1.385
C30: C12 1.388, H19 1.083, C20 1.396

Double bonds: C1=C8, C2=C24, O4=S18
Aromatic bonds: C12:C13, C12:C30, C13:C29, C20:C23, C20:C30, C23:C29

SMILES: C=C(CO/C=C\[S@@](C)=O)c1ccc(N)cc1

Atoms in the order of the SMILES: C1, C8, C3, O22, C24, C2, S18, C17, O4, C13, C12, C30, C20, N10, C23, C29


atom  x (Å)   y (Å)   z (Å)
H1    2.799   0.760   -2.826
C2    -3.121  -0.506  1.971
O3    4.259   -0.787  0.426
H4    -3.936  -1.132  1.609
H5    -3.065  1.246   2.805
H6    -2.644  0.396   0.028
C7    3.838   -0.301  -0.599
C8    -2.198  -0.144  0.854
C9    0.093   -0.104  -0.168
C10   2.041   0.520   -2.091
H11   0.397   1.192   -3.301
H12   1.757   -0.785  1.018
H13   -1.307  0.639   -1.630
H14   4.527   -0.017  -1.414
C15   1.440   -0.350  0.080
C16   2.409   -0.039  -0.873
C17   -0.266  0.454   -1.406
C18   -0.891  -0.431  0.871
H19   -2.580  -1.067  2.737
O20   -3.754  0.641   2.525
C21   0.696   0.764   -2.355
H22   -0.492  -0.952  1.736

Bonds of each atom but hydrogen, with their lengths:
C2: H4 1.090, C8 1.494, H19 1.093, O20 1.422
O3: C7 1.210
C7: O3 1.210, H14 1.104, C16 1.478
C8: C2 1.494, H6 1.083, C18 1.338
C9: C15 1.392, C17 1.405, C18 1.468
C10: H1 1.083, C16 1.390, C21 1.392
C15: C9 1.392, H12 1.081, C16 1.394
C16: C7 1.478, C10 1.390, C15 1.394
C17: C9 1.405, H13 1.081, C21 1.386
C18: C8 1.338, C9 1.468, H22 1.086
O20: C2 1.422, H5 0.959
C21: C10 1.392, H11 1.081, C17 1.386

Double bonds: O3=C7, C8=C18
Aromatic bonds: C9:C15, C9:C17, C10:C16, C10:C21, C15:C16, C17:C21

SMILES: O=Cc1cccc(/C=C/CO)c1

Atoms in the order of the SMILES: O3, C7, C16, C10, C21, C17, C9, C18, C8, C2, O20, C15


atom  x (Å)   y (Å)   z (Å)
C1    3.272   0.830   -2.878
H2    0.849   2.669   0.748
H3    0.550   -3.121  -0.417
C4    1.854   1.060   -0.959
C5    0.104   1.194   2.087
C6    0.834   1.635   1.066
C7    3.055   0.640   -1.521
H8    -0.495  1.918   2.623
O9    1.684   0.805   0.382
H10   -3.570  -0.578  3.206
C11   -0.078  -2.243  -0.338
H12   0.329   -0.313  3.583
H13   -1.374  -3.117  1.216
C14   -4.012  -0.814  2.251
H15   0.721   -0.847  1.945
O16   -1.288  -0.737  2.480
C17   -3.255  -1.015  1.175
C18   2.302   1.438   -3.670
C19   0.869   1.655   -1.738
H20   -0.076  1.944   -1.299
C21   -1.196  -2.238  0.604
H22   4.204   0.505   -3.318
O23   -1.423  -2.426  -0.793
C24   0.041   -0.231  2.536
H25   -3.702  -1.259  0.219
H26   -1.443  -0.134  0.505
H27   3.796   0.176   -0.888
H28   0.340   2.305   -3.706
H29   2.476   1.585   -4.726
C30   1.105   1.847   -3.097
H31   -5.089  -0.882  2.187
C32   -1.759  -0.952  1.165
H33   0.375   -1.302  -0.625

Bonds of each atom but hydrogen, with their lengths:
C1: C7 1.387, C18 1.392, H22 1.081
C4: C7 1.391, O9 1.376, C19 1.390
C5: C6 1.330, H8 1.082, C24 1.495
C6: H2 1.082, C5 1.330, O9 1.371
C7: C1 1.387, C4 1.391, H27 1.079
O9: C4 1.376, C6 1.371
C11: H3 1.082, C21 1.462, O23 1.432, H33 1.083
C14: H10 1.078, C17 1.331, H31 1.081
O16: C24 1.423, C32 1.413
C17: C14 1.331, H25 1.083, C32 1.497
C18: C1 1.392, H29 1.080, C30 1.389
C19: C4 1.390, H20 1.081, C30 1.393
C21: C11 1.462, H13 1.086, O23 1.428, C32 1.512
O23: C11 1.432, C21 1.428
C24: C5 1.495, H12 1.089, H15 1.091, O16 1.423
C30: C18 1.389, C19 1.393, H28 1.080
C32: O16 1.413, C17 1.497, C21 1.512, H26 1.098

Double bonds: C5=C6, C14=C17
Aromatic bonds: C1:C7, C1:C18, C4:C7, C4:C19, C18:C30, C19:C30

SMILES: C=C[C@@H](OC/C=C\Oc1ccccc1)[C@@H]1CO1

Atoms in the order of the SMILES: C14, C17, C32, O16, C24, C5, C6, O9, C4, C7, C1, C18, C30, C19, C21, C11, O23


atom  x (Å)   y (Å)   z (Å)
H1    1.458   0.449   -0.940
H2    -2.422  -1.949  0.905
H3    -0.636  0.211   -2.288
C4    0.499   0.776   -0.535
C5    -0.010  -0.280  0.398
H6    0.702   1.684   0.036
H7    -1.418  1.440   -1.291
N8    -1.189  -0.738  0.227
O9    -1.524  -1.726  1.159
C10   0.922   -0.760  1.479
C11   -0.464  1.079   -1.661
Cl12  0.216   2.359   -2.703
F13   1.898   -1.516  0.911
H14   0.437   -1.340  2.255
F15   1.529   0.312   2.048

Bonds of each atom but hydrogen, with their lengths:
C4: H1 1.091, C5 1.498, H6 1.092, C11 1.512
C5: C4 1.498, N8 1.276, C10 1.506
N8: C5 1.276, O9 1.399
O9: H2 0.960, N8 1.399
C10: C5 1.506, F13 1.359, H14 1.083, F15 1.357
C11: H3 1.084, C4 1.512, H7 1.085, Cl12 1.785
Cl12: C11 1.785
F13: C10 1.359
F15: C10 1.357

Double bond: C5=N8

SMILES: O/N=C(/CCCl)C(F)F

Atoms in the order of the SMILES: O9, N8, C5, C4, C11, Cl12, C10, F13, F15


atom  x (Å)   y (Å)   z (Å)
C1    -0.969  -1.276  -1.391
H2    -1.539  -1.745  -2.154
C3    -0.322  -0.734  -0.527
H4    1.043   1.606   1.545
C5    0.452   -0.122  0.503
H6    -0.177  1.864   0.177
H7    1.075   -0.781  1.092
C8    0.438   1.191   0.754

Bonds of each atom but hydrogen, with their lengths:
C1: H2 1.062, C3 1.208
C3: C1 1.208, C5 1.426
C5: C3 1.426, H7 1.081, C8 1.337
C8: H4 1.079, C5 1.337, H6 1.079

Double bond: C5=C8
Triple bond: C1#C3

SMILES: C#CC=C

Atoms in the order of the SMILES: C1, C3, C5, C8


atom  x (Å)   y (Å)   z (Å)
H1    -0.594  -0.925  1.812
C2    0.715   2.451   0.474
H3    0.462   1.601   -1.478
H4    0.018   0.881   3.391
Cl5   0.635   -3.265  -1.935
N6    -0.889  -0.053  -3.306
C7    0.374   1.436   -0.413
H8    -2.359  -1.162  -0.352
H9    1.035   -2.190  0.114
C10   -0.402  -0.946  -0.870
N11   -1.519  -1.726  -0.362
C12   0.120   1.038   2.326
C13   -0.097  0.216   0.069
C14   0.846   -1.835  -0.894
C15   -0.657  -0.440  -2.241
C16   -0.221  0.021   1.445
H17   1.700   -1.279  -1.270
H18   -1.684  -2.520  -0.969
H19   1.072   3.397   0.091
C20   0.590   2.255   1.843
H21   0.854   3.047   2.530

Bonds of each atom but hydrogen, with their lengths:
C2: C7 1.390, H19 1.081, C20 1.389
Cl5: C14 1.781
N6: C15 1.157
C7: C2 1.390, H3 1.081, C13 1.394
C10: N11 1.454, C13 1.525, C14 1.532, C15 1.483
N11: H8 1.012, C10 1.454, H18 1.013
C12: H4 1.081, C16 1.388, C20 1.391
C13: C7 1.394, C10 1.525, C16 1.395
C14: Cl5 1.781, H9 1.085, C10 1.532, H17 1.086
C15: N6 1.157, C10 1.483
C16: H1 1.081, C12 1.388, C13 1.395
C20: C2 1.389, C12 1.391, H21 1.081

Triple bond: N6#C15
Aromatic bonds: C2:C7, C2:C20, C7:C13, C12:C16, C12:C20, C13:C16

SMILES: N#C[C@@](N)(CCl)c1ccccc1

Atoms in the order of the SMILES: N6, C15, C10, N11, C14, Cl5, C13, C7, C2, C20, C12, C16


atom  x (Å)   y (Å)   z (Å)
C1    -0.082  0.345   0.092
C2    0.140   1.640   -0.398
C3    -1.281  3.745   2.317
C4    -1.100  1.314   2.069
O5    1.036   -4.232  -0.711
C6    0.612   -0.936  -2.030
H7    0.560   -0.145  -2.758
C8    0.933   -2.296  -2.294
C9    0.836   -2.950  -1.091
C10   -0.877  2.595   1.566
H11   0.425   -2.294  0.847
H12   -0.928  -0.780  1.726
C13   0.328   -0.808  -0.688
N14   -1.609  4.677   2.923
H15   1.190   -2.739  -3.240
C16   -0.256  2.751   0.323
H17   0.642   1.770   -1.345
H18   1.347   -4.728  -1.471
H19   -0.078  3.744   -0.063
H20   -1.588  1.192   3.024
C21   -0.711  0.204   1.335
N22   0.460   -2.070  -0.130

Bonds of each atom but hydrogen, with their lengths:
C1: C2 1.402, C13 1.451, C21 1.400
C2: C1 1.402, C16 1.382, H17 1.080
C3: C10 1.432, N14 1.159
C4: C10 1.394, H20 1.079, C21 1.386
O5: C9 1.352, H18 0.959
C6: H7 1.076, C8 1.422, C13 1.378
C8: C6 1.422, C9 1.373, H15 1.076
C9: O5 1.352, C8 1.373, N22 1.356
C10: C3 1.432, C4 1.394, C16 1.398
C13: C1 1.451, C6 1.378, N22 1.386
N14: C3 1.159
C16: C2 1.382, C10 1.398, H19 1.080
C21: C1 1.400, C4 1.386, H12 1.081
N22: C9 1.356, H11 1.003, C13 1.386

Triple bond: C3#N14
Aromatic bonds: C1:C2, C1:C21, C2:C16, C4:C10, C4:C21, C6:C8, C6:C13, C8:C9, C9:N22, C10:C16, C13:N22

SMILES: N#Cc1ccc(-c2ccc(O)[nH]2)cc1

Atoms in the order of the SMILES: N14, C3, C10, C16, C2, C1, C13, C6, C8, C9, O5, N22, C21, C4


atom  x (Å)   y (Å)   z (Å)
C1    1.728   1.275   2.329
H2    -1.403  -1.088  -4.276
C3    -1.321  0.953   -3.618
H4    -1.953  -1.980  -2.041
C5    2.336   0.080   1.661
H6    -2.848  0.106   0.845
H7    -1.082  1.346   -4.596
H8    -1.193  -1.319  2.095
C9    -1.767  1.305   -1.276
H10   -2.857  -1.514  0.195
H11   -1.317  2.877   -2.664
C12   1.447   -1.133  1.494
C13   -1.952  -0.063  -1.084
O14   1.025   -1.628  2.760
H15   2.023   -1.904  0.969
C16   -1.502  -0.414  -3.437
C17   3.598   0.050   1.226
C18   0.236   -0.809  0.672
H19   4.001   -0.831  0.743
C20   -1.815  -0.915  -2.179
H21   1.816   -1.832  3.263
H22   4.252   0.904   1.332
H23   0.913   1.675   1.726
H24   -1.868  1.977   -0.432
H25   2.470   2.057   2.479
H26   0.447   -0.435  -0.324
H27   1.303   0.999   3.294
C28   -1.019  -0.941  1.095
C29   -1.455  1.813   -2.533
C30   -2.244  -0.612  0.283

Bonds of each atom but hydrogen, with their lengths:
C1: C5 1.498, H23 1.090, H25 1.088, H27 1.090
C3: H7 1.081, C16 1.391, C29 1.391
C5: C1 1.498, C12 1.513, C17 1.335
C9: C13 1.394, H24 1.084, C29 1.391
C12: C5 1.513, O14 1.423, H15 1.096, C18 1.499
C13: C9 1.394, C20 1.394, C30 1.502
O14: C12 1.423, H21 0.959
C16: H2 1.081, C3 1.391, C20 1.390
C17: C5 1.335, H19 1.083, H22 1.081
C18: C12 1.499, H26 1.085, C28 1.331
C20: H4 1.083, C13 1.394, C16 1.390
C28: H8 1.083, C18 1.331, C30 1.506
C29: C3 1.391, C9 1.391, H11 1.081
C30: H6 1.094, H10 1.094, C13 1.502, C28 1.506

Double bonds: C5=C17, C18=C28
Aromatic bonds: C3:C16, C3:C29, C9:C13, C9:C29, C13:C20, C16:C20

SMILES: C=C(C)[C@@H](O)/C=C/Cc1ccccc1

Atoms in the order of the SMILES: C17, C5, C1, C12, O14, C18, C28, C30, C13, C20, C16, C3, C29, C9